Calculated geometry (isolated molecules, Å, at the energy minimum)

**CC(C)(C)c1occc1OC(F)(F)F, C9H11F3O2**

Rotational constants (GHz): 1.078, 0.535, 0.419

25
CC(C)(C)c1occc1OC(F)(F)F C9H11F3O2
C 0.6517 -2.2597 0.8537
C 0.6681 -0.7318 0.7366
C -0.0974 -0.1277 1.9109
C 2.1168 -0.2327 0.7605
C 0.0427 -0.3426 -0.5683
O 0.6074 -0.8914 -1.6839
C -0.0812 -0.4516 -2.7700
C -1.0889 0.3684 -2.3995
C -0.9962 0.4357 -0.9744
O -1.8721 1.1158 -0.1430
C -1.7597 2.4593 -0.1539
F -2.6252 2.9394 0.7186
F -0.5390 2.8723 0.1865
F -2.0297 2.9856 -1.3496
H 1.1233 -2.5602 1.7897
H -0.3709 -2.6365 0.8479
H 1.1939 -2.7209 0.0302
H -0.0639 0.9599 1.8942
H -1.1400 -0.4409 1.9134
H 0.3649 -0.4659 2.8384
H 2.6876 -0.6528 -0.0661
H 2.1514 0.8541 0.6886
H 2.5922 -0.5321 1.6951
H 0.2648 -0.8078 -3.7219
H -1.8005 0.8640 -3.0336

**O=C(c1ccccc1)[C@H]1CCN1, C10H11NO**

Rotational constants (GHz): 2.368, 0.573, 0.493

23
O=C(c1ccccc1)[C@H]1CCN1 C10H11NO
O -1.0841 -0.2990 1.9535
C -0.7961 -0.1623 0.7799
C 0.1210 0.9255 0.3310
C 0.4850 1.0774 -1.0079
C 1.3533 2.0959 -1.3844
C 1.8614 2.9657 -0.4263
C 1.5015 2.8179 0.9112
C 0.6351 1.8026 1.2880
C -1.3532 -1.1102 -0.2649
C -0.3076 -2.1559 -0.7330
C -1.0072 -3.1165 0.2456
N -2.1704 -2.1953 0.2923
H 0.1003 0.4033 -1.7600
H 1.6331 2.2085 -2.4219
H 2.5377 3.7559 -0.7198
H 1.8990 3.4923 1.6562
H 0.3435 1.6675 2.3197
H -1.8467 -0.5305 -1.0475
H -0.4460 -2.4319 -1.7747
H 0.7376 -1.9234 -0.5473
H -1.2440 -4.1126 -0.1208
H -0.4761 -3.1921 1.1960
H -2.4768 -1.9829 1.2349

**C=C[C@H]1CCC[C@@H](Br)O1, C7H11BrO**

Rotational constants (GHz): 1.797, 0.697, 0.523

20
C=C[C@H]1CCC[C@@H](Br)O1 C7H11BrO
C -0.7434 -1.4276 2.5589
C -0.9453 -1.5677 1.2517
C -0.1912 -0.8374 0.1887
C -1.1072 0.0108 -0.6870
C -0.2869 0.7832 -1.7128
C 0.8224 1.5661 -1.0121
C 1.6048 0.6148 -0.1355
Br 2.9794 1.5601 0.8557
O 0.7937 -0.0151 0.8121
H -1.3391 -1.9811 3.2695
H 0.0184 -0.7622 2.9363
H -1.7122 -2.2398 0.8837
H 0.3251 -1.5697 -0.4512
H -1.6508 0.7003 -0.0377
H -1.8385 -0.6347 -1.1759
H -0.9203 1.4609 -2.2845
H 0.1575 0.0829 -2.4256
H 1.4915 2.0400 -1.7289
H 0.3973 2.3434 -0.3754
H 2.1448 -0.1274 -0.7300

**COCNc1cccc(C(C)C)c1, C11H17NO**

Rotational constants (GHz): 1.021, 0.545, 0.406

30
COCNc1cccc(C(C)C)c1 C11H17NO
C 1.8839 -3.3525 -0.3410
O 1.9277 -2.0527 -0.8928
C 0.9457 -1.8507 -1.8800
N -0.3953 -1.9461 -1.3833
C -1.0020 -0.8667 -0.7434
C -2.3980 -0.7952 -0.6782
C -3.0056 0.2643 -0.0261
C -2.2397 1.2650 0.5673
C -0.8507 1.2028 0.5157
C -0.0071 2.2709 1.1729
C 0.8618 3.0050 0.1533
C 0.8523 1.6899 2.2943
C -0.2387 0.1308 -0.1367
H 2.0137 -4.1097 -1.1212
H 0.9397 -3.5321 0.1741
H 2.7047 -3.4236 0.3657
H 1.1556 -0.8566 -2.2786
H 1.0551 -2.5960 -2.6743
H -1.0170 -2.5208 -1.9229
H -2.9973 -1.5681 -1.1426
H -4.0849 0.3133 0.0175
H -2.7219 2.0883 1.0771
H -0.6959 2.9952 1.6145
H 0.2538 3.4414 -0.6382
H 1.4260 3.8032 0.6364
H 1.5757 2.3214 -0.3077
H 1.4170 2.4792 2.7911
H 1.5647 0.9651 1.8989
H 0.2370 1.1848 3.0375
H 0.8395 0.0499 -0.1492